**Bond lengths and angles of OCC[C@@H]1N[C@@H]2CCCS[C@@H]12 (computed, gas phase, atoms numbered as in the SMILES, hydrogens last)**

| bond | length (Å) |
| --- | --- |
| O1-C2 | 1.413 |
| C2-C3 | 1.521 |
| C3-C4 | 1.515 |
| C4-N5 | 1.513 |
| N5-C6 | 1.487 |
| C6-C7 | 1.504 |
| C7-C8 | 1.540 |
| C8-C9 | 1.534 |
| C9-S10 | 1.827 |
| S10-C11 | 1.788 |
| C11-C4 | 1.537 |
| C11-C6 | 1.518 |
| O1-H12 | 0.969 |
| C2-H13 | 1.096 |
| C2-H14 | 1.089 |
| C3-H15 | 1.092 |
| C3-H16 | 1.094 |
| C4-H17 | 1.095 |
| N5-H18 | 1.013 |
| C6-H19 | 1.097 |
| C7-H20 | 1.091 |
| C7-H21 | 1.092 |
| C8-H22 | 1.092 |
| C8-H23 | 1.092 |
| C9-H24 | 1.092 |
| C9-H25 | 1.089 |
| C11-H26 | 1.092 |

| angle | value (degrees) |
| --- | --- |
| O1-C2-C3 | 112.5 |
| C2-C3-C4 | 114.6 |
| C3-C4-N5 | 116.6 |
| C3-C4-C11 | 121.1 |
| N5-C4-C11 | 85.8 |
| C4-N5-C6 | 87.8 |
| N5-C6-C7 | 125.5 |
| N5-C6-C11 | 87.5 |
| C7-C6-C11 | 113.5 |
| C6-C7-C8 | 105.9 |
| C7-C8-C9 | 115.2 |
| C8-C9-S10 | 115.7 |
| C9-S10-C11 | 91.0 |
| S10-C11-C4 | 129.6 |